# Geometry and vibrations (calculated, gas phase, Å, at the energy minimum)

## [C-]#[N+]CC=C, C4H5N

Vibrational wavenumbers, cm⁻¹: 152, 161, 268, 349, 562, 612, 890, 956, 975, 1000, 1016, 1108, 1285, 1324, 1390, 1454, 1495, 1702, 2197, 3058, 3096, 3159, 3177, 3255
Zero-point energy: 49.5 kcal/mol
Entropy at 298.15 K (vibrations below 60 cm^-1 counted as 60): 307.1 J/(mol K)
Rotational constants (GHz): 11.506, 4.048, 3.051

10
C4H5N
C 0.6983 -1.0880 -0.7428
N -1.4978 0.1897 0.4928
H -0.3857 1.8406 0.0357
H 1.5362 -1.5751 -1.2175
H -0.2541 -1.5990 -0.7480
H 0.0157 1.0575 1.5544
C 0.8419 0.1027 -0.1716
H 1.8020 0.6032 -0.1732
C -0.2505 0.8703 0.5139
C -2.5060 -0.4020 0.4563

## [C-]#[N+]CCF, C3H4FN

Vibrational wavenumbers, cm⁻¹: 110, 147, 270, 349, 469, 808, 988, 1086, 1092, 1153, 1256, 1321, 1348, 1443, 1510, 1531, 2194, 3076, 3087, 3128, 3151
Zero-point energy: 42.2 kcal/mol
Entropy at 298.15 K (vibrations below 60 cm^-1 counted as 60): 309.8 J/(mol K)
Rotational constants (GHz): 27.076, 2.459, 2.320

9
C3H4FN
H -0.4324 1.5396 -0.1812
C 0.4643 -0.3830 0.2250
C -0.6707 0.6167 0.3437
F -0.8431 0.9019 1.6828
N 0.6730 -0.6993 -1.1448
H 0.2214 -1.2928 0.7691
H 1.3785 0.0372 0.6377
C 0.8063 -0.9209 -2.2862
H -1.5973 0.2006 -0.0461

## [C-]#[N+]CCN, C3H6N2

Vibrational wavenumbers, cm⁻¹: 119, 184, 265, 280, 374, 530, 832, 860, 902, 994, 1107, 1131, 1196, 1278, 1353, 1386, 1436, 1494, 1514, 1666, 2192, 3006, 3078, 3094, 3136, 3509, 3598
Zero-point energy: 57.9 kcal/mol
Entropy at 298.15 K (vibrations below 60 cm^-1 counted as 60): 314.6 J/(mol K)
Rotational constants (GHz): 10.752, 3.643, 2.971

11
C3H6N2
N -1.5102 -0.7131 -0.0981
H -1.3998 1.2895 -0.5104
H 1.0180 1.4646 -0.1499
H 0.6563 0.2243 -1.3539
C -0.8780 0.5524 0.0961
C -1.9706 -1.7766 -0.2571
N 1.2749 -0.4591 0.5902
H 2.2642 -0.4746 0.3875
H 0.9291 -1.3984 0.4387
C 0.5878 0.4734 -0.2899
H -0.9717 0.8176 1.1469

## [C-]#[N+]CCc1ccccc1, C9H9N

Vibrational wavenumbers, cm⁻¹: 37, 70, 85, 165, 269, 280, 351, 398, 410, 511, 599, 629, 712, 763, 784, 833, 860, 925, 980, 989, 1008, 1019, 1033, 1050, 1060, 1110, 1174, 1199, 1222, 1234, 1319, 1321, 1338, 1365, 1396, 1489, 1496, 1511, 1534, 1634, 1655, 2191, 3059, 3072, 3104, 3128, 3170, 3170, 3189, 3198, 3210
Zero-point energy: 97.7 kcal/mol
Entropy at 298.15 K (vibrations below 60 cm^-1 counted as 60): 397.4 J/(mol K)
Rotational constants (GHz): 4.471, 0.632, 0.582

19
C9H9N
C -1.9466 -1.5433 -1.4217
H 2.3906 -0.0688 0.4382
H 0.6133 0.4975 2.0935
N 2.8383 1.7331 1.3038
C -0.3357 0.0476 0.2236
C -1.0281 0.6087 -0.8490
H 0.0686 -1.7668 1.2941
C 3.5065 2.3933 2.0013
H 0.1811 1.9136 1.1445
H -0.9473 1.6720 -1.0370
C -1.8295 -0.1796 -1.6670
C -0.4588 -1.3210 0.4600
H -2.5723 -2.1566 -2.0539
C -1.2595 -2.1130 -0.3555
H 1.9594 1.3532 -0.5079
H -2.3659 0.2707 -2.4901
C 1.9748 0.9356 0.4975
C 0.5631 0.8950 1.0801
H -1.3518 -3.1710 -0.1546

## [C-]#[N+]CCl, C2H2ClN

Vibrational wavenumbers, cm⁻¹: 162, 243, 428, 770, 969, 987, 1261, 1341, 1502, 2187, 3114, 3179
Zero-point energy: 23.1 kcal/mol
Entropy at 298.15 K (vibrations below 60 cm^-1 counted as 60): 289.4 J/(mol K)
Rotational constants (GHz): 26.127, 3.383, 3.053

6
C2H2ClN
H -0.4973 -0.9929 -0.7532
Cl 0.8684 -1.2267 1.1366
C 0.7520 1.8593 -0.7665
C -0.2638 -0.3523 0.0893
N 0.2959 0.8538 -0.3747
H -1.1552 -0.1412 0.6685

## [C-]#[N+]CF, C2H2FN

Vibrational wavenumbers, cm⁻¹: 171, 238, 538, 984, 1107, 1124, 1298, 1443, 1529, 2188, 3094, 3156
Zero-point energy: 24.1 kcal/mol
Entropy at 298.15 K (vibrations below 60 cm^-1 counted as 60): 278.7 J/(mol K)
Rotational constants (GHz): 37.043, 5.283, 4.765

6
C2H2FN
H -0.6127 0.1682 -1.1751
C 0.1156 -0.1488 -0.4339
C -0.4912 0.9091 1.8445
H 1.1194 0.1609 -0.7110
N -0.2164 0.4192 0.8166
F 0.0852 -1.5086 -0.3410